## Conformers of O=[N+]([O-])c1cc(C(/C=N\O)=C\c2c[nH]cn2)n[nH]1 (calculated, isolated molecules, atoms numbered as in the SMILES, hydrogens last, from a machine-learned potential, ±0.1 kcal/mol)

conformer: shape, relative energy (kcal/mol)
1: O1-N2-C4-C5 -180°; C5-C6-C7-C8 -90°; C6-C7-C8-N9 4°; C8-N9-O10-H21 -179°; C7-C11-C12-C13 10°, 0.00
2: O1-N2-C4-C5 0°; C5-C6-C7-C8 -132°; C6-C7-C8-N9 171°; C8-N9-O10-H21 -179°; C7-C11-C12-C13 -179°, 0.41
3: O1-N2-C4-C5 180°; C5-C6-C7-C8 -136°; C6-C7-C8-N9 -166°; C8-N9-O10-H21 176°; C7-C11-C12-C13 -176°, 0.46
4: O1-N2-C4-C5 -1°; C5-C6-C7-C8 -126°; C6-C7-C8-N9 -177°; C8-N9-O10-H21 179°; C7-C11-C12-C13 25°, 0.97